Computed positions (pm), displacements from the relaxed shape (pm), forces (nN, ±0.014) and work on the way back, half of force times distance (zJ), distorted molecules. Atoms in the order of the SMILES, hydrogens last

O=CCOC(=S)Cc1ccc(Cl)cc1:

atom x y z dx dy dz Fx Fy Fz work
O1 292.5 328.2 26.4 0.0 0.0 0.0 0.342 -0.228 0.116 0
C2 184.4 371.9 -2.7 0.0 0.0 0.0 0.301 -4.901 1.451 0
C3 56.1 292.4 4.0 0.0 0.0 0.0 0.028 -0.113 0.014 0
O4 79.2 156.5 35.4 0.0 0.0 0.0 -0.030 0.005 0.018 0
C5 123.8 76.5 -62.0 0.0 0.0 0.0 0.004 -0.023 -0.008 0
S6 149.3 119.8 -216.7 0.0 0.0 0.0 -0.003 0.001 0.004 0
C7 141.4 -63.0 -8.0 0.0 0.0 0.0 0.054 -0.004 0.002 0
C8 7.2 -130.3 8.0 0.0 0.0 0.0 -0.006 -0.012 -0.029 0
C9 -65.1 -118.6 126.5 0.0 0.0 0.0 -0.009 0.004 0.004 0
C10 -190.4 -177.2 139.7 0.0 0.0 0.0 0.024 -0.024 -0.045 0
C11 -243.2 -248.2 32.7 0.0 0.0 0.0 0.029 0.019 -0.033 0
Cl12 -399.2 -321.8 48.2 0.0 0.0 0.0 -0.010 -0.009 0.000 0
C13 -173.1 -261.2 -86.4 0.0 0.0 0.0 -0.055 -0.032 0.022 0
C14 -48.0 -201.9 -98.0 0.0 0.0 0.0 0.025 0.037 -0.001 0
H15 171.7 468.3 -32.1 1.1 -8.4 2.6 -0.624 5.277 -1.604 25
H16 2.5 302.4 -90.5 0.0 0.0 0.0 -0.013 -0.013 0.011 0
H17 -5.3 332.0 84.9 0.0 0.0 0.0 -0.014 -0.011 -0.002 0
H18 204.1 -118.7 -77.0 0.0 0.0 0.0 -0.024 0.013 0.029 0
H19 191.8 -55.9 88.5 0.0 0.0 0.0 -0.012 -0.004 -0.022 0
H20 -23.4 -62.9 209.3 0.0 0.0 0.0 0.006 0.006 0.012 0
H21 -246.4 -168.6 231.5 0.0 0.0 0.0 -0.016 0.002 0.030 0
H22 -216.0 -317.0 -168.4 0.0 0.0 0.0 0.007 0.011 0.016 0
H23 7.0 -210.9 -190.8 0.0 0.0 0.0 -0.009 0.001 0.014 0

Sum of the work: 25 zJ. Energy above the relaxed shape: 22 zJ

C1=C(C2CCC2)CC1:

atom x y z dx dy dz Fx Fy Fz work
C1 -35.0 -219.8 -37.2 3.8 -2.6 2.4 -6.409 3.946 -6.970 26
C2 -6.0 -91.0 -15.8 4.6 -1.6 -6.7 0.193 2.068 5.445 19
C3 -54.9 45.4 -55.1 -4.2 3.0 7.0 3.301 -5.992 -8.185 45
C4 -104.1 142.3 37.6 0.4 -6.9 0.8 3.248 4.940 5.157 14
C5 -35.7 254.9 -34.4 -6.9 -1.7 9.8 4.650 4.402 -6.381 51
C6 73.3 144.3 -118.1 13.3 0.4 -17.2 -9.238 -0.016 14.873 189
C7 87.3 -125.5 116.2 4.7 1.3 11.2 5.381 -1.612 -19.447 97
C8 46.9 -275.5 58.9 -2.6 -0.5 -9.8 5.925 -2.807 8.307 48
H9 -115.6 -249.2 -112.6 -13.6 13.6 2.0 2.289 -0.615 1.890 18
H10 -129.5 23.7 -142.1 -9.0 -6.0 2.9 1.691 1.249 2.139 8
H11 -46.9 153.2 143.6 13.1 17.7 8.2 -3.151 -1.959 -3.212 51
H12 -208.0 159.5 32.4 4.3 1.2 -14.8 -1.990 -0.430 1.697 17
H13 -93.8 305.1 -125.4 -1.7 5.3 -4.0 1.397 -1.355 3.644 12
H14 29.6 334.7 22.4 9.8 -2.2 11.5 -2.785 -2.261 -1.560 20
H15 148.1 129.5 -43.0 -0.7 0.7 -3.7 1.745 -0.221 -0.808 -1
H16 85.1 144.3 -213.9 -4.3 -4.2 -8.4 1.683 0.319 -8.712 -32
H17 188.8 -73.5 100.0 1.6 25.3 8.2 -1.895 -2.463 0.892 29
H18 51.0 -114.6 199.5 1.0 -18.5 -5.0 -6.365 2.687 13.939 63
H19 5.2 -336.6 146.5 7.0 -6.1 -0.7 0.422 0.969 -2.278 1
H20 139.7 -322.0 27.6 4.8 11.3 -6.5 -0.091 -0.849 -0.432 4

Sum of the work: 679 zJ. Energy above the relaxed shape: 685 zJ